Geometry (calculated, isolated molecules, Å, at the energy minimum)

33
C10H17F3N2O
C -3.245 0.778 -0.925
O -3.554 1.830 -0.033
C 1.113 -0.587 1.015
C 2.037 -2.131 -0.570
N -0.972 1.279 0.990
C -0.926 0.251 -0.065
H -2.891 1.784 0.669
C -0.238 0.927 2.190
H 1.937 -3.200 -0.393
C -1.762 0.693 -1.260
C 2.384 -1.371 0.736
H -3.578 -0.185 -0.518
F 1.179 2.105 -0.611
H -1.422 1.663 -1.628
H -0.590 2.140 0.618
H 3.233 -0.707 0.601
H -0.245 1.781 2.864
H -0.136 -2.188 -0.809
F 2.619 0.620 -1.183
H -1.624 -0.026 -2.070
C 1.304 0.871 -1.114
H -0.778 0.097 2.666
H -1.407 -0.640 0.358
C 0.525 -0.204 -0.354
H -3.816 0.963 -1.834
C 0.697 -1.542 -1.090
H 1.629 0.320 2.765
H 0.384 -1.330 1.391
H 2.613 -2.049 1.558
H 0.679 -1.441 -2.172
N 1.151 0.553 1.902
F 0.878 0.946 -2.388
H 2.824 -1.998 -1.308

Structure: OCC[C@@H]1NCN[C@@H]2CCC[C@@]12C(F)(F)F

33
C10H17F3N2O
H 0.609 2.094 1.100
C 1.059 1.344 0.452
N 0.247 -1.656 0.498
F -1.782 2.134 0.050
C 1.889 1.222 -1.875
F -1.903 0.979 -1.758
H -3.199 -0.913 1.510
H -2.704 -2.937 2.497
H 0.204 -0.039 -2.494
H -0.215 -2.392 1.020
C 0.016 0.609 -0.402
N 1.566 -1.137 -1.403
H -1.525 0.856 1.796
H 1.289 -3.046 -0.637
H -0.369 -0.294 2.453
H -0.101 -2.345 -1.487
H -1.554 -0.854 -0.262
H 3.102 1.807 -0.140
H 2.343 -0.963 -0.774
O -1.953 -2.400 2.244
F -0.507 2.605 -1.602
H 1.537 1.919 -2.629
H 1.935 3.012 -0.639
H 2.805 0.769 -2.252
C -2.362 -1.033 2.204
C -1.197 -0.179 1.752
C 2.092 1.942 -0.522
H 1.523 0.594 1.093
C -0.692 -0.549 0.352
C -1.040 1.578 -0.923
C 0.856 0.116 -1.633
H -2.690 -0.710 3.195
C 0.720 -2.131 -0.787

Structure: OCC[C@@H]1NCN[C@@H]2CCC[C@]12C(F)(F)F

33
C10H17F3N2O
C -3.163 -1.101 -0.135
N 0.567 1.773 1.100
H -0.724 -1.778 0.867
H 2.168 0.480 -2.856
C 2.290 0.168 -1.821
F 1.593 -2.411 0.887
C 0.840 1.105 -0.154
H 0.054 1.353 -0.890
O -3.743 -0.097 0.670
H -1.491 -1.466 -1.403
H 0.722 2.770 1.007
H -1.823 0.240 -1.129
C -0.841 1.524 1.421
H 0.330 -0.722 -2.110
F 2.978 -0.777 0.745
H -0.639 -0.203 2.427
C 1.171 -0.837 -1.432
H -3.830 -1.245 -0.983
C 1.692 -1.069 0.976
C -1.772 -0.737 -0.642
F 1.460 -0.771 2.260
C 2.163 1.367 -0.851
H 3.271 -0.292 -1.735
H 2.979 1.391 -0.133
C 0.722 -0.421 -0.017
H -3.110 -2.054 0.407
N -1.118 0.110 1.595
H -1.092 2.035 2.348
H 2.147 2.322 -1.375
C -0.719 -0.763 0.465
H -1.503 1.898 0.629
H -3.078 0.080 1.351
H 1.497 -1.873 -1.487

Structure: OCC[C@@H]1NCN[C@H]2CCC[C@]12C(F)(F)F

25
C10H13NO
O 1.702 0.406 2.045
C -0.110 -0.102 -0.317
N 0.299 2.121 2.485
H -0.573 2.561 2.257
C 1.298 -2.145 -0.076
C 0.093 2.320 -0.396
C -0.706 1.144 -2.322
H 0.611 2.133 3.439
C 0.025 -1.436 0.387
H -2.116 -1.818 0.475
H 1.263 -2.326 -1.152
H -1.099 -3.227 0.791
C -0.369 2.341 -1.703
C 0.812 1.150 1.676
H 2.174 -1.540 0.149
H -0.851 -0.976 -2.128
C -0.581 -0.055 -1.631
C 0.234 1.113 0.295
H -1.064 1.141 -3.342
H 0.128 -1.246 1.453
H 1.402 -3.107 0.427
H -1.302 -2.647 -0.853
H -0.455 3.278 -2.234
H 0.382 3.242 0.091
C -1.198 -2.328 0.184

Structure: CC(C)c1ccccc1C(N)=O

26
C9H15NO
H 1.887 3.472 0.035
C -0.554 -0.073 -0.352
H -0.640 -4.903 -0.380
H 1.772 -0.089 1.183
C -1.134 -2.993 -1.384
H 0.161 3.591 -0.357
H -2.637 0.111 -0.844
H -3.056 -2.066 -1.667
H -1.310 -3.589 0.726
C 0.733 1.715 0.543
H 2.804 1.317 0.929
H 1.307 2.696 2.384
H 2.178 0.431 -0.459
H -0.410 2.862 1.971
O 0.118 -2.944 -0.705
C 1.022 2.926 -0.342
H 1.230 2.609 -1.364
H 0.304 -0.738 -0.346
C -1.824 -0.604 -0.845
C 1.937 0.780 0.546
C 0.440 2.182 1.968
N -0.520 1.139 0.044
H 0.202 1.331 2.605
C -0.871 -3.857 -0.227
C -2.061 -1.843 -1.299
H -1.078 -3.463 -2.361

Structure: CC(C)(C)/N=C/C=C\[C@@H]1CO1

26
C9H15NO
H 1.015 2.458 -1.740
H 0.156 1.072 1.642
C 0.426 0.881 -0.496
H 0.231 4.802 -1.189
C 0.850 3.254 0.253
H 0.413 0.212 -1.341
H 0.744 -3.289 -0.912
C -1.549 -1.685 -0.753
H 1.630 -2.495 0.393
H -2.465 -1.377 -0.249
C -0.455 -1.955 0.281
H -1.070 -4.014 0.574
C 0.084 0.353 0.829
H -1.276 -0.910 -1.465
C 0.765 2.160 -0.728
N -0.282 -0.814 1.197
H -0.162 -3.318 1.929
H 0.188 5.335 0.571
H 0.737 3.018 1.302
C 0.869 -2.350 -0.373
H 1.234 -1.605 -1.075
C -0.913 -3.113 1.167
O 1.892 4.208 -0.011
H -1.757 -2.598 -1.310
C 0.540 4.626 -0.167
H -1.843 -2.854 1.671

Structure: CC(C)(C)/N=C\C=C/[C@@H]1CO1